Computed enthalpies of homolysis (isolated molecules, 298.15 K, machine-learned potential, ±2 kJ/mol)

C#Cc1ccc2ccc(N)nc2c1:

| bond | radicals formed | enthalpy of homolysis (kJ/mol) |
| --- | --- | --- |
| C-C | [C]#C + Nc1ccc2cc[c]cc2n1 | 584 |
| C-H | [C]#Cc1ccc2ccc(N)nc2c1 + [H] | 546 |
| C-H | C#Cc1[c]c2nc(N)ccc2cc1 + [H] | 485 |
| C-H | C#Cc1[c]cc2ccc(N)nc2c1 + [H] | 479 |
| C-H | C#Cc1c[c]c2ccc(N)nc2c1 + [H] | 472 |
| C-H | C#Cc1ccc2c[c]c(N)nc2c1 + [H] | 472 |
| C-H | C#Cc1ccc2[c]cc(N)nc2c1 + [H] | 471 |
| C-N | C#Cc1ccc2cc[c]nc2c1 + [NH2] | 441 |
| N-H | C#Cc1ccc2ccc([NH])nc2c1 + [H] | 402 |

C#Cc1ccc2ccc(NC(C)=O)nc2c1:

| bond | radicals formed | enthalpy of homolysis (kJ/mol) |
| --- | --- | --- |
| C-C | [C]#C + CC(=O)Nc1ccc2cc[c]cc2n1 | 584 |
| C-H | [C]#Cc1ccc2ccc(NC(C)=O)nc2c1 + [H] | 547 |
| C-H | C#Cc1[c]c2nc(NC(C)=O)ccc2cc1 + [H] | 486 |
| C-H | C#Cc1[c]cc2ccc(NC(C)=O)nc2c1 + [H] | 479 |
| C-H | C#Cc1ccc2c[c]c(NC(C)=O)nc2c1 + [H] | 477 |
| C-H | C#Cc1c[c]c2ccc(NC(C)=O)nc2c1 + [H] | 473 |
| C-H | C#Cc1ccc2[c]cc(NC(C)=O)nc2c1 + [H] | 472 |
| C-N | C#Cc1ccc2cc[c]nc2c1 + CC([NH])=O | 462 |
| N-H | C#Cc1ccc2ccc([N]C(C)=O)nc2c1 + [H] | 439 |
| C-H | C#Cc1ccc2ccc(NC([CH2])=O)nc2c1 + [H] | 410 |
| C-C | C#Cc1ccc2ccc(N[C]=O)nc2c1 + [CH3] | 371 |
| C-N | C#Cc1ccc2ccc([NH])nc2c1 + C[C]=O | 366 |

C#Cc1ccc2ccc(OC(C)=O)cc2n1:

| bond | radicals formed | enthalpy of homolysis (kJ/mol) |
| --- | --- | --- |
| C-H | [C]#Cc1ccc2ccc(OC(C)=O)cc2n1 + [H] | 557 |
| C-C | [C]#C + CC(=O)Oc1ccc2cc[c]nc2c1 | 553 |
| C-H | C#Cc1ccc2ccc(OC(C)=O)[c]c2n1 + [H] | 491 |
| C-H | C#Cc1ccc2c[c]c(OC(C)=O)cc2n1 + [H] | 478 |
| C-H | C#Cc1[c]cc2ccc(OC(C)=O)cc2n1 + [H] | 478 |
| C-H | C#Cc1ccc2[c]cc(OC(C)=O)cc2n1 + [H] | 474 |
| C-H | C#Cc1c[c]c2ccc(OC(C)=O)cc2n1 + [H] | 472 |
| C-O | C#Cc1ccc2cc[c]cc2n1 + CC([O])=O | 419 |
| C-H | C#Cc1ccc2ccc(OC([CH2])=O)cc2n1 + [H] | 412 |
| C-C | C#Cc1ccc2ccc(O[C]=O)cc2n1 + [CH3] | 391 |
| C-O | C#Cc1ccc2ccc([O])cc2n1 + C[C]=O | 318 |

C#Cc1ccc2ccc(S)cc2n1:

| bond | radicals formed | enthalpy of homolysis (kJ/mol) |
| --- | --- | --- |
| C-H | [C]#Cc1ccc2ccc(S)cc2n1 + [H] | 558 |
| C-C | [C]#C + Sc1ccc2cc[c]nc2c1 | 553 |
| C-H | C#Cc1ccc2ccc(S)[c]c2n1 + [H] | 482 |
| C-H | C#Cc1[c]cc2ccc(S)cc2n1 + [H] | 478 |
| C-H | C#Cc1ccc2c[c]c(S)cc2n1 + [H] | 475 |
| C-H | C#Cc1ccc2[c]cc(S)cc2n1 + [H] | 473 |
| C-H | C#Cc1c[c]c2ccc(S)cc2n1 + [H] | 472 |
| C-S | C#Cc1ccc2cc[c]cc2n1 + [SH] | 369 |
| S-H | C#Cc1ccc2ccc([S])cc2n1 + [H] | 340 |